Computed positions (Å) and forces (kcal/mol/Å, ±0.2), a distorted molecule. Atoms in the order of the SMILES, hydrogens last

C=C[C@@H](C[C@@H](C=C)C(F)(F)F)[N+](=O)[O-]:

Energy above the relaxed shape: 59.5 kcal/mol

C1: at (-1.054, -1.244, 2.894); force (-8.3, -30.4, -54.4)
C2: at (-1.118, -1.696, 1.548); force (-52.4, -41.9, 167.1)
C3: at (-0.542, -1.014, 0.469); force (22.9, -15.1, -77.7)
C4: at (0.217, 0.254, 0.670); force (-145.5, 50.3, -85.6)
C5: at (0.737, 0.886, -0.612); force (-84.2, -52.4, -70.4)
C6: at (-0.484, 1.102, -1.750); force (60.8, 133.2, 266.6)
C7: at (-0.570, 0.481, -2.770); force (-37.3, -130.7, -251.9)
C8: at (1.337, 2.141, -0.375); force (81.0, 94.7, 18.3)
F9: at (1.900, 2.738, -1.488); force (-22.8, -21.1, 23.4)
F10: at (2.408, 1.981, 0.489); force (-22.1, 4.3, -12.1)
F11: at (0.554, 3.102, 0.192); force (5.6, -24.3, -11.7)
N12: at (0.422, -2.131, -0.165); force (46.8, 75.0, 24.0)
O13: at (1.641, -1.996, 0.094); force (-38.2, -16.8, -6.8)
O14: at (-0.083, -2.883, -0.928); force (-11.4, -38.2, -22.2)
H15: at (-0.558, -0.311, 3.111); force (1.4, 2.5, 0.7)
H16: at (-1.476, -1.771, 3.793); force (8.3, 8.6, -33.4)
H17: at (-1.669, -2.705, 1.427); force (24.7, 43.0, -7.7)
H18: at (-1.278, -0.959, -0.340); force (4.5, 6.7, 0.2)
H19: at (-0.527, 0.978, 1.141); force (18.6, -17.9, -12.8)
H20: at (0.904, 0.120, 1.307); force (125.9, -22.1, 109.2)
H21: at (1.457, 0.242, -1.111); force (5.3, 0.6, 3.4)
H22: at (-1.155, 1.912, -1.430); force (1.1, -13.4, -5.0)
H23: at (0.145, -0.243, -3.205); force (-7.8, 7.6, 18.3)
H24: at (-1.432, 0.654, -3.483); force (23.1, -2.1, 20.5)